## Calculated conformers (isolated molecules, atoms numbered as in the SMILES, hydrogens last, ±0.4 kJ/mol)

### CN(C)CC(=O)OCC(N)=O

| conformer | shape | energy above the lowest (kJ/mol) |
| --- | --- | --- |
| 1 | C1-N2-C4-C5 161°; N2-C4-C5-O6 98°; C4-C5-O7-C8 161°; C5-O7-C8-C9 -90°; O7-C8-C9-N10 3°; hydrogen bond N10-H···N2 2.27 Å | 0.0 |
| 2 | C1-N2-C4-C5 65°; N2-C4-C5-O6 0°; C4-C5-O7-C8 -180°; C5-O7-C8-C9 178°; O7-C8-C9-N10 0° | 6.8 |
| 3 | C1-N2-C4-C5 66°; N2-C4-C5-O6 -3°; C4-C5-O7-C8 176°; C5-O7-C8-C9 88°; O7-C8-C9-N10 -60°; hydrogen bond N10-H···O6 2.08 Å | 8.3 |
| 4 | C1-N2-C4-C5 -166°; N2-C4-C5-O6 -2°; C4-C5-O7-C8 177°; C5-O7-C8-C9 88°; O7-C8-C9-N10 -58°; hydrogen bond N10-H···O6 2.08 Å | 9.6 |

### O=C(O)[C@@H]1NCC[C@@H]2C[C@@H](S)[C@@]21/C=C\c1nc[nH]n1

| conformer | shape | energy above the lowest (kJ/mol) |
| --- | --- | --- |
| 1 | O1-C2-O3-H20 -180°; O1-C2-C4-N5 169°; C9-C10-S11-H31 178°; C10-C12-C13-C14 157°; C13-C14-C15-N16 -164°; hydrogen bond O3-H···N5 1.85 Å | 0.0 |
| 2 | O1-C2-O3-H20 178°; O1-C2-C4-N5 -160°; C9-C10-S11-H31 -174°; C10-C12-C13-C14 152°; C13-C14-C15-N16 -168°; hydrogen bond O3-H···N5 1.94 Å | 5.2 |
| 3 | O1-C2-O3-H20 3°; O1-C2-C4-N5 -3°; C9-C10-S11-H31 43°; C10-C12-C13-C14 152°; C13-C14-C15-N16 -171° | 8.5 |
| 4 | O1-C2-O3-H20 2°; O1-C2-C4-N5 29°; C9-C10-S11-H31 43°; C10-C12-C13-C14 153°; C13-C14-C15-N16 8°; hydrogen bond N5-H···O1 2.16 Å | 10.7 |
| 5 | O1-C2-O3-H20 -1°; O1-C2-C4-N5 131°; C9-C10-S11-H31 -27°; C10-C12-C13-C14 155°; C13-C14-C15-N16 7° | 12.6 |

### O=C(O)[C@@H]1NCC[C@@H]2C[C@H](S)[C@@]21/C=C\c1nc[nH]n1

| conformer | shape | energy above the lowest (kJ/mol) |
| --- | --- | --- |
| 1 | O1-C2-O3-H20 -174°; O1-C2-C4-N5 155°; C9-C10-S11-H31 -173°; C10-C12-C13-C14 155°; C13-C14-C15-N16 15°; hydrogen bond O3-H···N5 1.95 Å | 0.0 |
| 2 | O1-C2-O3-H20 -176°; O1-C2-C4-N5 158°; C9-C10-S11-H31 -173°; C10-C12-C13-C14 52°; C13-C14-C15-N16 -1°; hydrogen bond O3-H···N5 1.93 Å | 1.3 |
| 3 | O1-C2-O3-H20 -175°; O1-C2-C4-N5 157°; C9-C10-S11-H31 -174°; C10-C12-C13-C14 52°; C13-C14-C15-N16 176°; hydrogen bond O3-H···N5 1.93 Å | 5.0 |
| 4 | O1-C2-O3-H20 -2°; O1-C2-C4-N5 154°; C9-C10-S11-H31 -75°; C10-C12-C13-C14 151°; C13-C14-C15-N16 11° | 8.7 |
| 5 | O1-C2-O3-H20 -3°; O1-C2-C4-N5 162°; C9-C10-S11-H31 -50°; C10-C12-C13-C14 141°; C13-C14-C15-N16 -136° | 15.1 |

### O=C(O)[C@@H]1NCC[C@@H]2C[C@H](S)[C@]21/C=C\c1nc[nH]n1

| conformer | shape | energy above the lowest (kJ/mol) |
| --- | --- | --- |
| 1 | O1-C2-O3-H20 5°; O1-C2-C4-N5 -20°; C9-C10-S11-H31 -171°; C10-C12-C13-C14 130°; C13-C14-C15-N16 -106°; C2 on C4 equatorial; C9 on C8 equatorial; C10 on C12 equatorial; C13 on C12 axial; hydrogen bond N5-H···N19 2.09 Å | 0.0 |
| 2 | O1-C2-O3-H20 178°; O1-C2-C4-N5 -141°; C9-C10-S11-H31 -175°; C10-C12-C13-C14 82°; C13-C14-C15-N16 154°; C2 on C4 equatorial; C9 on C8 equatorial; C10 on C12 equatorial; C13 on C12 axial; hydrogen bond O3-H···N5 2.11 Å | 3.2 |
| 3 | O1-C2-O3-H20 8°; O1-C2-C4-N5 37°; C9-C10-S11-H31 -53°; C10-C12-C13-C14 65°; C13-C14-C15-N16 -141°; C2 on C4 equatorial; C9 on C8 equatorial; C10 on C12 equatorial; C13 on C12 axial | 4.5 |
| 4 | O1-C2-O3-H20 3°; O1-C2-C4-N5 43°; C9-C10-S11-H31 35°; C10-C12-C13-C14 73°; C13-C14-C15-N16 -176°; C2 on C4 equatorial; C9 on C8 equatorial; C10 on C12 equatorial; C13 on C12 axial | 5.3 |
| 5 | O1-C2-O3-H20 -167°; O1-C2-C4-N5 -163°; C9-C10-S11-H31 -177°; C10-C12-C13-C14 -175°; C13-C14-C15-N16 94°; C2 on C4 equatorial; C9 on C8 equatorial; C10 on C12 equatorial; C13 on C12 axial; hydrogen bond O3-H···N19 1.92 Å | 7.0 |

### CCN1CC[C@@H](C(C)C)C1

| conformer | shape | energy above the lowest (kJ/mol) |
| --- | --- | --- |
| 1 | C1-C2-N3-C4 68°; C5-C6-C7-C8 -64° | 0.0 |
| 2 | C1-C2-N3-C4 178°; C5-C6-C7-C8 174° | 0.2 |
| 3 | C1-C2-N3-C4 -65°; C5-C6-C7-C8 -54° | 2.6 |
| 4 | C1-C2-N3-C4 -67°; C5-C6-C7-C8 62° | 3.7 |
| 5 | C1-C2-N3-C4 176°; C5-C6-C7-C8 58° | 5.4 |